Geometry and vibrations (computed, isolated molecules, Å, at the energy minimum)

CCCOC(=O)[C@@H](N)CC, C7H15NO2:

25
CCCOC(=O)[C@@H](N)CC C7H15NO2
C -2.352 -0.942 -0.157
H -3.823 -1.779 1.195
H 1.496 1.876 0.330
C 0.335 0.190 0.901
C -3.748 -1.462 0.155
O -0.734 0.806 0.375
H 3.932 0.906 -1.143
H -2.285 -0.638 -1.203
H -2.009 -0.035 1.770
N 2.769 0.502 1.235
H -4.500 -0.691 -0.015
C 1.630 0.794 0.383
O 0.273 -0.744 1.661
H 2.787 2.046 -1.848
H 2.094 -0.804 -0.958
H 3.199 0.568 -2.716
H -1.611 -1.724 0.008
C 1.876 0.265 -1.033
H 0.956 0.366 -1.611
H -3.997 -2.315 -0.472
H -2.720 1.059 0.562
H 2.685 1.005 2.108
C -2.014 0.245 0.718
H 2.741 -0.481 1.482
C 3.019 0.987 -1.727

Frequencies (harmonic, cm-1): 42, 51, 70, 95, 102, 185, 201, 222, 234, 251, 290, 319, 334, 362, 459, 553, 698, 752, 772, 789, 864, 898, 907, 916, 970, 1021, 1031, 1060, 1069, 1107, 1147, 1178, 1203, 1216, 1256, 1298, 1320, 1342, 1343, 1346, 1384, 1411, 1419, 1420, 1435, 1494, 1498, 1502, 1504, 1510, 1518, 1518, 1673, 1786, 3031, 3038, 3042, 3050, 3069, 3073, 3086, 3091, 3112, 3114, 3125, 3135, 3138, 3495, 3577
Zero-point energy: 583.3 kJ/mol
Entropy at 298.15 K (vibrations below 60 cm^-1 counted as 60): 460.7 J/(mol K)
Rotational constants (GHz): 2.551, 0.615, 0.551

CCCOC(=O)[C@@H](N)N(C)C, C7H16N2O2:

27
CCCOC(=O)[C@@H](N)N(C)C C7H16N2O2
C 0.361 1.438 1.186
C 1.563 -1.990 -1.855
H -1.150 -0.944 0.896
C -2.062 1.585 0.830
H 0.289 3.373 0.596
H -1.918 2.650 0.664
H 0.138 -0.433 -2.339
N 0.660 2.832 1.366
H 1.056 0.830 1.765
H 1.752 -2.267 -2.894
O 0.313 1.880 -1.192
H -0.406 -2.883 -1.764
C 0.563 1.117 -0.292
C -1.131 -0.377 1.836
H -2.145 1.094 -0.149
H 1.817 0.109 -2.339
C 0.547 -2.939 -1.237
H 0.895 -3.969 -1.283
H -0.311 -0.753 2.446
N -0.979 1.054 1.641
H -3.000 1.444 1.365
H -2.066 -0.562 2.363
H 0.249 3.157 2.231
O 0.974 -0.143 -0.472
H 0.369 -2.689 -0.193
C 1.105 -0.552 -1.848
H 2.516 -2.060 -1.329

Frequencies (harmonic, cm-1): 31, 56, 64, 103, 141, 151, 211, 235, 254, 260, 281, 302, 321, 345, 378, 389, 423, 471, 548, 713, 770, 780, 818, 895, 913, 921, 934, 976, 1038, 1073, 1092, 1126, 1138, 1147, 1182, 1191, 1212, 1233, 1279, 1282, 1308, 1314, 1383, 1406, 1412, 1421, 1441, 1448, 1473, 1488, 1489, 1503, 1504, 1508, 1517, 1518, 1524, 1643, 1787, 2965, 2973, 3041, 3046, 3058, 3075, 3078, 3084, 3088, 3113, 3119, 3121, 3129, 3136, 3512, 3607
Zero-point energy: 627.5 kJ/mol
Entropy at 298.15 K (vibrations below 60 cm^-1 counted as 60): 473.3 J/(mol K)
Rotational constants (GHz): 1.671, 0.686, 0.571

CCOC(=O)[C@@H](N)Br, C4H8BrNO2:

16
CCOC(=O)[C@@H](N)Br C4H8BrNO2
H 1.241 1.802 -1.154
H -1.631 -1.605 0.327
C -1.222 0.197 1.423
O -0.378 0.808 0.423
H -2.840 -1.192 1.547
H 3.226 0.654 -1.953
H -1.745 1.035 1.875
C 0.655 0.073 0.023
Br 0.306 0.129 -2.744
C 1.385 0.730 -1.125
H -0.589 -0.282 2.166
N 2.723 0.350 -1.135
H -2.779 -0.290 0.026
H 2.835 -0.641 -0.972
O 0.990 -0.986 0.487
C -2.176 -0.784 0.786

Frequencies (harmonic, cm-1): 52, 63, 118, 172, 196, 253, 260, 345, 372, 422, 494, 544, 698, 761, 785, 808, 886, 925, 1056, 1112, 1129, 1196, 1208, 1249, 1307, 1339, 1402, 1426, 1462, 1495, 1504, 1516, 1646, 1801, 3053, 3091, 3132, 3137, 3159, 3176, 3539, 3649
Zero-point energy: 334.6 kJ/mol
Entropy at 298.15 K (vibrations below 60 cm^-1 counted as 60): 407.5 J/(mol K)
Rotational constants (GHz): 2.061, 0.892, 0.702